Calculated heats of reaction (gas phase, 298.15 K, machine-learned potential, ±0.03 eV)

reaction	type	heat of reaction (eV)
CON1C(=O)CC(CN)C1Cl + hydrogen chloride, Cl → CON1CC(CN)CC1=O + chlorine, ClCl	reverse of the chlorination of a saturated carbon	1.405
methylamine, CN + CON1CC(C)CC1=O → CON1CC(CN)CC1=O + methane, C	reverse of the exchange of groups with methane	-0.207
NCC1CC(=O)N(OCCl)C1 + hydrogen chloride, Cl → CON1CC(CN)CC1=O + chlorine, ClCl	reverse of the chlorination of a saturated carbon	1.369
COc1cccc2c([N+](=O)[O-])c(S)[nH]c12 + water, O → COc1cccc2cc(S)[nH]c12 + nitric acid, O[N+](=O)[O-]	reverse of the nitration of the aromatic ring with nitric acid	1.395
COc1ccc([N+](=O)[O-])c2cc(S)[nH]c12 + water, O → COc1cccc2cc(S)[nH]c12 + nitric acid, O[N+](=O)[O-]	reverse of the nitration of the aromatic ring with nitric acid	1.390
COc1cc(Cl)cc2cc(S)[nH]c12 + hydrogen chloride, Cl → COc1cccc2cc(S)[nH]c12 + chlorine, ClCl	reverse of the chlorination of the aromatic ring	1.275
COc1c(Cl)ccc2cc(S)[nH]c12 + hydrogen chloride, Cl → COc1cccc2cc(S)[nH]c12 + chlorine, ClCl	reverse of the chlorination of the aromatic ring	1.109
Sc1cc2cccc(OCCl)c2[nH]1 + hydrogen chloride, Cl → COc1cccc2cc(S)[nH]c12 + chlorine, ClCl	reverse of the chlorination of a saturated carbon	1.271
OC(O)c1ccnc(Cc2ccccc2)c1 → O=Cc1ccnc(Cc2ccccc2)c1 + water, O	reverse of the hydration of the carbonyl group	0.222
O=Cc1ccnc(Cc2ccc([N+](=O)[O-])cc2)c1 + water, O → O=Cc1ccnc(Cc2ccccc2)c1 + nitric acid, O[N+](=O)[O-]	reverse of the nitration of the aromatic ring with nitric acid	1.339
formaldehyde, C=O + Cc1ccnc(Cc2ccccc2)c1 → O=Cc1ccnc(Cc2ccccc2)c1 + methane, C	reverse of the exchange of groups with methane	-0.430
N#CC(O)c1ccnc(Cc2ccccc2)c1 → O=Cc1ccnc(Cc2ccccc2)c1 + hydrogen cyanide, C#N	reverse of the addition of hydrogen cyanide to the carbonyl group	0.439
O=Cc1cc(Cc2ccccc2)ncc1[N+](=O)[O-] + water, O → O=Cc1ccnc(Cc2ccccc2)c1 + nitric acid, O[N+](=O)[O-]	reverse of the nitration of the aromatic ring with nitric acid	1.030
ON=Cc1ccnc(Cc2ccccc2)c1 + water, O → O=Cc1ccnc(Cc2ccccc2)c1 + hydroxylamine, NO	reverse of the oxime formation	0.603
CN=Cc1ccnc(Cc2ccccc2)c1 + water, O → O=Cc1ccnc(Cc2ccccc2)c1 + methylamine, CN	reverse of the imine formation with methylamine	0.284
O=Cc1ccnc(C(Cl)c2ccccc2)c1 + hydrogen chloride, Cl → O=Cc1ccnc(Cc2ccccc2)c1 + chlorine, ClCl	reverse of the chlorination of a saturated carbon	1.197
NCN1CCOC(Cl)(CN)C1 + hydrogen chloride, Cl → NCC1CN(CN)CCO1 + chlorine, ClCl	reverse of the chlorination of a saturated carbon	1.526
CC1CN(CN)CCO1 + methylamine, CN → NCC1CN(CN)CCO1 + methane, C	reverse of the exchange of groups with methane	-0.186
NCN1CCOC(C(N)Cl)C1 + hydrogen chloride, Cl → NCC1CN(CN)CCO1 + chlorine, ClCl	reverse of the chlorination of a saturated carbon	1.492
CP(C)N1CCCC1 → CP(C)N1C=CCC1 + hydrogen, [H][H]	reverse of the hydrogenation of the C=C bond	1.002
CP(C)N1CCCC1O → CP(C)N1C=CCC1 + water, O	reverse of the addition of water to the C=C bond	0.517
CP(C)N1CCC(Br)C1 → CP(C)N1C=CCC1 + hydrogen bromide, Br	reverse of the addition of hydrogen bromide to the C=C bond	0.540
CP(C)N1CCCC1Br → CP(C)N1C=CCC1 + hydrogen bromide, Br	reverse of the addition of hydrogen bromide to the C=C bond	0.796
CP(C)N1C=CCC1Cl + hydrogen chloride, Cl → CP(C)N1C=CCC1 + chlorine, ClCl	reverse of the chlorination of a saturated carbon	1.502
CP(C)N1CCC(O)C1 → CP(C)N1C=CCC1 + water, O	reverse of the addition of water to the C=C bond	0.258
CP(CCl)N1C=CCC1 + hydrogen chloride, Cl → CP(C)N1C=CCC1 + chlorine, ClCl	reverse of the chlorination of a saturated carbon	1.146
CP(C)N1CCCC1Cl → CP(C)N1C=CCC1 + hydrogen chloride, Cl	reverse of the addition of hydrogen chloride to the C=C bond	0.745
NCC1CCC(Cl)C1CO + hydrogen chloride, Cl → NCC1CCCC1CO + chlorine, ClCl	reverse of the chlorination of a saturated carbon	1.352
NCC1CCCC1(Cl)CO + hydrogen chloride, Cl → NCC1CCCC1CO + chlorine, ClCl	reverse of the chlorination of a saturated carbon	1.431
CC1CCCC1CN + methanol, CO → NCC1CCCC1CO + methane, C	reverse of the exchange of groups with methane	-0.423
C=C1CCCC1CN + water, O → NCC1CCCC1CO	reverse of the loss of water	-0.427
NCC1CCCC1C=O + hydrogen, [H][H] → NCC1CCCC1CO	reverse of the loss of hydrogen from the alcohol	-0.837
CC1CCCC1CO + methylamine, CN → NCC1CCCC1CO + methane, C	reverse of the exchange of groups with methane	-0.393
O=[N+]([O-])Nc1ncccc1CO → O=Cc1cccnc1N[N+](=O)[O-] + hydrogen, [H][H]	reverse of the hydrogenation of the C=O bond	0.771
O=Cc1ccc([N+](=O)[O-])nc1N[N+](=O)[O-] + water, O → O=Cc1cccnc1N[N+](=O)[O-] + nitric acid, O[N+](=O)[O-]	reverse of the nitration of the aromatic ring with nitric acid	1.109
O=C(O)c1cccnc1N[N+](=O)[O-] + water, O → O=Cc1cccnc1N[N+](=O)[O-] + hydrogen peroxide, OO	reverse of the oxidation of the C(=O)-H group with hydrogen peroxide	3.708
COC(O)c1cccnc1N[N+](=O)[O-] → O=Cc1cccnc1N[N+](=O)[O-] + methanol, CO	reverse of the addition of methanol to the carbonyl group	0.382
O=Cc1ccc(Cl)nc1N[N+](=O)[O-] + hydrogen chloride, Cl → O=Cc1cccnc1N[N+](=O)[O-] + chlorine, ClCl	reverse of the chlorination of the aromatic ring	1.279
formaldehyde, C=O + Cc1cccnc1N[N+](=O)[O-] → O=Cc1cccnc1N[N+](=O)[O-] + methane, C	reverse of the exchange of groups with methane	-0.390
O=[N+]([O-])Nc1ncccc1C=NO + water, O → O=Cc1cccnc1N[N+](=O)[O-] + hydroxylamine, NO	reverse of the oxime formation	0.591
N#CC(O)c1cccnc1N[N+](=O)[O-] → O=Cc1cccnc1N[N+](=O)[O-] + hydrogen cyanide, C#N	reverse of the addition of hydrogen cyanide to the carbonyl group	0.488
CNC(=O)CC=CC(C)=O + water, O → CC(=O)C=CCC(=O)O + methylamine, CN	reverse of the condensation of the acid with methylamine	0.363
CC(=O)CC(O)CC(=O)O → CC(=O)C=CCC(=O)O + water, O	reverse of the addition of water to the C=C bond	0.553
CC(=O)C(Br)CCC(=O)O → CC(=O)C=CCC(=O)O + hydrogen bromide, Br	reverse of the addition of hydrogen bromide to the C=C bond	0.686
CC(O)C=CCC(=O)O → CC(=O)C=CCC(=O)O + hydrogen, [H][H]	reverse of the hydrogenation of the C=O bond	0.542
CC(C=CCC(=O)O)=NO + water, O → CC(=O)C=CCC(=O)O + hydroxylamine, NO	reverse of the oxime formation	0.527
CC(=O)C=CC(Cl)C(=O)O + hydrogen chloride, Cl → CC(=O)C=CCC(=O)O + chlorine, ClCl	reverse of the chlorination of a saturated carbon	1.060
CCC=CC(C)=O + formic acid, O=CO → CC(=O)C=CCC(=O)O + methane, C	reverse of the exchange of groups with methane	-0.369
CC(=O)CCCC(=O)O → CC(=O)C=CCC(=O)O + hydrogen, [H][H]	reverse of the hydrogenation of the C=C bond	1.268
C=C(COC(Br)CBr)OC → C=COCC(=C)OC + bromine, BrBr	reverse of the addition of bromine to the C=C bond	1.236
C=COCC(Br)(CBr)OC → C=COCC(=C)OC + bromine, BrBr	reverse of the addition of bromine to the C=C bond	1.122
C=C(COC1CC=CCC1)OC → C=COCC(=C)OC + 1,3-butadiene, C=CC=C	reverse of the Diels-Alder reaction with 1,3-butadiene	1.628
C=COCC(CCl)OC → C=COCC(=C)OC + hydrogen chloride, Cl	reverse of the addition of hydrogen chloride to the C=C bond	0.432
C=COCC1(OC)CC=CCC1 → C=COCC(=C)OC + 1,3-butadiene, C=CC=C	reverse of the Diels-Alder reaction with 1,3-butadiene	1.589
C=C(COC(C)O)OC → C=COCC(=C)OC + water, O	reverse of the addition of water to the C=C bond	0.711
C=COCC(=C)OCCl + hydrogen chloride, Cl → C=COCC(=C)OC + chlorine, ClCl	reverse of the chlorination of a saturated carbon	1.216
C=C(COCC)OC → C=COCC(=C)OC + hydrogen, [H][H]	reverse of the hydrogenation of the C=C bond	1.192
ammonia, N + O=C(O)c1cc(F)ccn1 → NC(=O)c1cc(F)ccn1 + water, O	reverse of the hydrolysis of the C(=O)-N bond	-0.173
NC(=O)c1cc(F)c(Cl)cn1 + hydrogen chloride, Cl → NC(=O)c1cc(F)ccn1 + chlorine, ClCl	reverse of the chlorination of the aromatic ring	1.109
NC(=O)c1nccc(F)c1[N+](=O)[O-] + water, O → NC(=O)c1cc(F)ccn1 + nitric acid, O[N+](=O)[O-]	reverse of the nitration of the aromatic ring with nitric acid	0.697
NC(=O)c1cc(F)c([N+](=O)[O-])cn1 + water, O → NC(=O)c1cc(F)ccn1 + nitric acid, O[N+](=O)[O-]	reverse of the nitration of the aromatic ring with nitric acid	0.881
NC(=O)c1cc(F)cc(Cl)n1 + hydrogen chloride, Cl → NC(=O)c1cc(F)ccn1 + chlorine, ClCl	reverse of the chlorination of the aromatic ring	1.284
O=C(CCl)Oc1cocc1C(F)(F)F + hydrogen chloride, Cl → CC(=O)Oc1cocc1C(F)(F)F + chlorine, ClCl	reverse of the chlorination of a saturated carbon	0.958
CC(=O)Oc1coc(Cl)c1C(F)(F)F + hydrogen chloride, Cl → CC(=O)Oc1cocc1C(F)(F)F + chlorine, ClCl	reverse of the chlorination of the aromatic ring	1.006
CC(=O)Oc1c(C(F)(F)F)coc1Cl + hydrogen chloride, Cl → CC(=O)Oc1cocc1C(F)(F)F + chlorine, ClCl	reverse of the chlorination of the aromatic ring	1.028
CC(=O)Oc1c(C(F)(F)F)coc1[N+](=O)[O-] + water, O → CC(=O)Oc1cocc1C(F)(F)F + nitric acid, O[N+](=O)[O-]	reverse of the nitration of the aromatic ring with nitric acid	0.911
acetic acid, CC(=O)O + Oc1cocc1C(F)(F)F → CC(=O)Oc1cocc1C(F)(F)F + water, O	reverse of the hydrolysis of the C(=O)-O bond	-0.036
CC(=O)Oc1coc([N+](=O)[O-])c1C(F)(F)F + water, O → CC(=O)Oc1cocc1C(F)(F)F + nitric acid, O[N+](=O)[O-]	reverse of the nitration of the aromatic ring with nitric acid	0.769
ethane, CC + O=COc1cocc1C(F)(F)F → CC(=O)Oc1cocc1C(F)(F)F + methane, C	reverse of the exchange of groups with methane	-0.466
trifluoromethoxycyclopropane, FC(F)(F)OC1CC1 → FC(F)(F)OC1=CC1 + hydrogen, [H][H]	reverse of the hydrogenation of the C=C bond	2.494
OC1(OC(F)(F)F)CC1 → FC(F)(F)OC1=CC1 + water, O	reverse of the addition of water to the C=C bond	1.840
FC(F)(F)OC1=CC1Cl + hydrogen chloride, Cl → FC(F)(F)OC1=CC1 + chlorine, ClCl	reverse of the chlorination of a saturated carbon	1.398
FC(F)(F)OC1CC1Br → FC(F)(F)OC1=CC1 + hydrogen bromide, Br	reverse of the addition of hydrogen bromide to the C=C bond	1.811
FC(F)(F)OC1(Br)CC1Br → FC(F)(F)OC1=CC1 + bromine, BrBr	reverse of the addition of bromine to the C=C bond	2.038
FC(F)(F)OC1(Cl)CC1 → FC(F)(F)OC1=CC1 + hydrogen chloride, Cl	reverse of the addition of hydrogen chloride to the C=C bond	1.711
FC(F)(F)OC1(Br)CC1 → FC(F)(F)OC1=CC1 + hydrogen bromide, Br	reverse of the addition of hydrogen bromide to the C=C bond	1.749
OC1CC1OC(F)(F)F → FC(F)(F)OC1=CC1 + water, O	reverse of the addition of water to the C=C bond	1.579